Vibrations (computed, isolated molecules, harmonic)

N#CC[C@@H]1C[N@]1[SiH3], C4H8N2Si

Harmonic vibrations (cm^-1): 63, 91, 128, 168, 195, 355, 375, 400, 511, 619, 714, 734, 859, 891, 927, 951, 957, 974, 987, 1046, 1079, 1127, 1143, 1174, 1248, 1325, 1335, 1440, 1478, 1526, 2200, 2269, 2281, 2299, 3060, 3098, 3108, 3146, 3204
Zero-point energy: 296.0 kJ/mol
Entropy at 298.15 K (vibrations below 60 cm^-1 counted as 60): 377.1 J/(mol K)
Rotational constants (GHz): 5.829, 1.078, 0.976

COCc1ccc(-c2ccc(F)cc2)[nH]1, C12H12FNO

Harmonic vibrations (cm^-1): 32, 39, 80, 86, 98, 145, 200, 227, 268, 310, 362, 378, 405, 421, 467, 482, 523, 534, 603, 638, 647, 673, 728, 751, 790, 826, 831, 847, 858, 939, 946, 954, 974, 1011, 1019, 1032, 1056, 1088, 1114, 1134, 1178, 1186, 1218, 1243, 1261, 1267, 1296, 1315, 1324, 1332, 1386, 1414, 1461, 1473, 1481, 1496, 1501, 1517, 1522, 1572, 1626, 1642, 1664, 3003, 3018, 3065, 3086, 3144, 3182, 3195, 3216, 3217, 3243, 3257, 3657
Zero-point energy: 569.3 kJ/mol
Entropy at 298.15 K (vibrations below 60 cm^-1 counted as 60): 482.1 J/(mol K)
Rotational constants (GHz): 1.550, 0.258, 0.238

N#C[C@@H]1C[C@@H]2[C@@H](NO)COC[C@@]12/N=C\c1nn[nH]n1, C10H13N7O2

Harmonic vibrations (cm^-1): 40, 57, 75, 102, 112, 117, 148, 151, 201, 213, 227, 251, 283, 305, 315, 330, 355, 378, 435, 471, 515, 529, 548, 587, 616, 629, 678, 695, 734, 758, 772, 826, 833, 875, 905, 918, 935, 944, 950, 994, 1034, 1035, 1046, 1061, 1068, 1078, 1115, 1123, 1130, 1140, 1166, 1191, 1212, 1213, 1234, 1256, 1262, 1275, 1284, 1301, 1319, 1325, 1341, 1352, 1370, 1384, 1394, 1413, 1450, 1469, 1487, 1497, 1501, 1505, 1515, 1695, 2285, 3035, 3036, 3052, 3091, 3101, 3104, 3126, 3134, 3140, 3160, 3454, 3655, 3840
Zero-point energy: 659.5 kJ/mol
Entropy at 298.15 K (vibrations below 60 cm^-1 counted as 60): 535.3 J/(mol K)
Rotational constants (GHz): 0.873, 0.244, 0.218

N#C[C@@H]1C[C@@H]2[C@H](NO)COC[C@]12/N=C\c1nn[nH]n1, C10H13N7O2

Harmonic vibrations (cm^-1): 18, 40, 70, 88, 101, 117, 135, 145, 170, 217, 244, 264, 285, 300, 330, 342, 387, 401, 419, 462, 518, 542, 562, 590, 595, 618, 660, 679, 725, 734, 795, 807, 864, 872, 904, 924, 948, 964, 977, 990, 1013, 1044, 1052, 1061, 1066, 1095, 1113, 1126, 1142, 1153, 1181, 1197, 1203, 1211, 1231, 1253, 1254, 1268, 1288, 1321, 1332, 1344, 1349, 1354, 1378, 1385, 1408, 1418, 1429, 1473, 1491, 1498, 1506, 1518, 1526, 1707, 2281, 2998, 3006, 3041, 3052, 3084, 3106, 3123, 3134, 3140, 3167, 3474, 3646, 3838
Zero-point energy: 659.6 kJ/mol
Entropy at 298.15 K (vibrations below 60 cm^-1 counted as 60): 537.6 J/(mol K)
Rotational constants (GHz): 0.889, 0.247, 0.232

N#C[C@@H]1C[C@H]2[C@@H](NO)COC[C@@]12/N=C/c1nn[nH]n1, C10H13N7O2

Harmonic vibrations (cm^-1): 32, 42, 53, 80, 91, 105, 129, 140, 167, 208, 235, 270, 301, 315, 324, 368, 379, 388, 403, 442, 467, 514, 530, 564, 625, 648, 674, 704, 739, 766, 804, 838, 855, 868, 903, 942, 968, 970, 975, 989, 1008, 1032, 1042, 1062, 1081, 1095, 1112, 1124, 1139, 1157, 1163, 1201, 1203, 1223, 1230, 1251, 1266, 1272, 1289, 1308, 1331, 1344, 1348, 1354, 1367, 1386, 1396, 1403, 1422, 1483, 1488, 1497, 1504, 1518, 1546, 1723, 2290, 3000, 3012, 3032, 3043, 3084, 3095, 3112, 3122, 3126, 3173, 3472, 3653, 3836
Zero-point energy: 659.3 kJ/mol
Entropy at 298.15 K (vibrations below 60 cm^-1 counted as 60): 545.1 J/(mol K)
Rotational constants (GHz): 0.620, 0.230, 0.203

C=CCSSCc1ccc(N)cc1, C10H13NS2

Harmonic vibrations (cm^-1): 38, 43, 61, 72, 90, 131, 163, 207, 258, 280, 302, 324, 371, 401, 409, 417, 484, 525, 533, 594, 627, 650, 676, 736, 745, 782, 829, 841, 856, 880, 889, 938, 950, 962, 969, 1014, 1034, 1088, 1097, 1142, 1160, 1198, 1230, 1230, 1251, 1266, 1307, 1323, 1342, 1357, 1442, 1462, 1472, 1476, 1559, 1632, 1657, 1674, 1688, 3044, 3050, 3117, 3120, 3142, 3163, 3166, 3171, 3182, 3190, 3238, 3567, 3670
Zero-point energy: 550.0 kJ/mol
Entropy at 298.15 K (vibrations below 60 cm^-1 counted as 60): 496.0 J/(mol K)
Rotational constants (GHz): 0.909, 0.454, 0.391